# Reaction enthalpies from bond strengths (calculated, isolated molecules, 298.15 K, bond dissociation enthalpies in kJ/mol, ±2 kJ/mol)

COC(=O)N1CC1N + hydrogen chloride (Cl) → NC1CN1Cl + methyl formate (COC=O); broken N-C in COC(=O)N1CC1N 382, Cl-H in hydrogen chloride (Cl) 431; formed N-Cl in NC1CN1Cl 245, C-H in methyl formate (COC=O) 416; ΔH 813 - 661 = 152 kJ/mol